Calculated positions (Å), relaxed positions (Å), forces (kJ/mol/Å, ±0.9) and work on the way back, half of force times distance (kJ/mol), distorted molecules. Atoms in the order of the SMILES, hydrogens last

CC(C)(C)[C@H]1O[C@@H]1c1cccs1

atom x y z x0 y0 z0 Fx Fy Fz work
C1 1.967 -1.900 -0.867 1.995 -1.945 -0.915 -35.2 -344.9 -161.9 11.2
C2 0.691 -1.243 -1.140 0.716 -1.151 -1.181 121.5 97.8 -865.0 23.8
C3 -0.542 -1.929 -1.464 -0.464 -2.103 -1.363 631.0 -919.6 13.3 105.3
C4 0.811 -0.305 -2.490 0.895 -0.297 -2.431 564.9 -224.9 61.8 24.6
C5 0.472 -0.521 -0.086 0.442 -0.309 0.045 -304.4 1001.2 1036.8 178.6
O6 1.290 0.746 0.222 1.314 0.797 0.300 289.5 -124.6 54.5 2.4
C7 0.026 1.016 0.016 -0.063 1.070 0.026 -400.4 70.6 -101.7 19.2
C8 -0.881 1.711 1.137 -0.842 1.613 1.156 166.3 -304.2 -759.8 10.9
C9 -0.571 1.653 2.335 -0.482 1.664 2.473 458.7 109.1 1070.3 94.9
C10 -1.511 2.293 3.272 -1.500 2.221 3.296 32.2 -204.6 -168.2 5.5
C11 -2.668 2.477 2.537 -2.609 2.580 2.585 23.9 159.0 453.0 19.8
S12 -2.438 2.190 0.968 -2.421 2.248 0.915 -264.5 47.0 -402.2 9.8
H13 2.802 -1.285 -0.751 2.840 -1.271 -0.776 78.3 131.2 68.7 1.5
H14 2.187 -2.452 -1.769 2.214 -2.605 -1.756 38.5 -75.2 -23.2 6.1
H15 1.811 -2.617 -0.066 1.895 -2.559 -0.019 44.4 -3.3 25.8 2.4
H16 -0.326 -2.767 -2.259 -0.305 -2.740 -2.234 -74.5 189.7 77.1 2.7
H17 -1.417 -1.588 -1.451 -1.393 -1.550 -1.511 -636.8 396.0 -79.0 2.3
H18 -0.629 -2.615 -0.619 -0.588 -2.749 -0.493 -35.9 -64.2 49.7 6.7
H19 1.639 0.461 -2.248 1.640 0.481 -2.267 -86.8 -113.9 -71.9 -0.5
H20 -0.024 0.272 -2.622 -0.042 0.170 -2.733 -225.8 68.1 -88.3 3.5
H21 1.232 -1.074 -3.412 1.233 -0.924 -3.257 -158.4 238.9 240.4 36.5
H22 0.313 -0.827 0.997 0.213 -0.881 0.943 5.5 -88.2 -172.1 6.8
H23 -0.169 1.601 -0.894 -0.237 1.537 -0.937 2.5 -57.7 -18.4 2.2
H24 0.462 1.383 2.788 0.482 1.329 2.823 -167.5 12.9 -125.9 -4.2
H25 -1.338 2.336 4.343 -1.411 2.355 4.362 -30.4 25.7 -28.4 1.1
H26 -3.492 2.967 3.046 -3.520 3.022 2.948 -36.8 -22.1 -85.3 4.1

Sum of the work: 577.0 kJ/mol. Energy above the relaxed shape: 562.2 kJ/mol

Clc1ccc([C@H]2CC[C@H]2[C@H]2CO2)cc1

atom x y z x0 y0 z0 Fx Fy Fz work
Cl1 -2.987 1.779 -3.992 -2.987 1.779 -3.992 0.4 -0.2 1.0 0.0
C2 -2.143 1.427 -2.520 -2.143 1.427 -2.520 0.3 0.2 0.0 0.0
C3 -2.009 0.108 -2.106 -2.009 0.108 -2.106 0.3 1.2 -0.2 0.0
C4 -1.331 -0.169 -0.926 -1.331 -0.169 -0.926 0.8 -1.4 2.4 0.0
C5 -0.785 0.856 -0.148 -0.785 0.856 -0.148 1.1 -0.8 -4.2 0.0
C6 -0.021 0.576 1.110 -0.021 0.576 1.110 12.5 19.5 -1.1 0.0
C7 -0.426 -0.576 2.057 -0.426 -0.576 2.057 7.6 -2.5 -9.5 0.0
C8 1.070 -0.836 2.328 1.070 -0.836 2.328 18.8 11.0 8.6 0.0
C9 1.409 -0.059 1.035 1.409 -0.059 1.035 242.0 223.6 32.8 0.0
C10 1.643 -0.915 -0.174 1.643 -0.915 -0.174 28.0 24.8 -0.8 0.0
C11 2.444 -2.135 -0.128 2.444 -2.135 -0.128 1.5 -0.5 2.7 0.0
O12 1.016 -2.206 -0.200 1.016 -2.206 -0.200 -4.5 0.6 6.5 0.0
C13 -0.939 2.170 -0.591 -0.939 2.170 -0.591 -0.4 1.1 0.9 0.0
C14 -1.612 2.466 -1.771 -1.612 2.466 -1.771 -0.7 -1.7 -0.1 0.0
H15 -2.427 -0.688 -2.703 -2.427 -0.688 -2.703 -0.6 -0.9 -0.7 0.0
H16 -1.217 -1.199 -0.620 -1.217 -1.199 -0.620 -0.1 0.3 -0.8 0.0
H17 0.056 1.500 1.684 0.056 1.500 1.684 -1.9 -1.6 1.0 0.0
H18 -1.063 -0.316 2.900 -1.063 -0.316 2.900 3.0 2.1 -0.2 0.0
H19 -0.865 -1.408 1.513 -0.865 -1.408 1.513 -0.6 -0.1 0.2 0.0
H20 1.428 -0.306 3.208 1.428 -0.306 3.208 -2.8 -2.3 -1.9 0.0
H21 1.384 -1.876 2.379 1.384 -1.876 2.379 1.7 1.1 -1.5 0.0
H22 2.471 0.879 1.119 2.226 0.662 1.100 -305.2 -277.9 -33.9 67.9
H23 1.583 -0.396 -1.125 1.583 -0.396 -1.125 -0.9 0.6 0.6 0.0
H24 2.960 -2.467 -1.020 2.960 -2.467 -1.020 -0.3 0.3 -0.2 0.0
H25 2.867 -2.459 0.815 2.867 -2.459 0.815 -0.8 2.2 -2.1 0.0
H26 -0.530 2.980 -0.001 -0.530 2.980 -0.001 0.8 0.1 0.0 0.0
H27 -1.730 3.486 -2.105 -1.730 3.486 -2.105 0.3 1.3 0.4 0.0

Sum of the work: 67.9 kJ/mol. Energy above the relaxed shape: 92.6 kJ/mol

O=C(O)[C@H](Cl)CF

atom x y z x0 y0 z0 Fx Fy Fz work
O1 1.046 -0.450 1.464 1.087 -0.447 1.446 120.3 -112.5 57.8 1.8
C2 0.030 0.033 1.118 0.089 0.117 1.096 -92.8 226.1 -64.9 7.5
O3 -0.688 0.913 1.867 -0.629 0.936 1.878 -71.0 -70.5 -170.7 -3.8
C4 -0.571 -0.016 -0.251 -0.536 -0.017 -0.278 226.3 -346.1 -94.9 5.4
Cl5 -1.665 -1.421 -0.219 -1.647 -1.408 -0.227 -27.5 8.6 -20.7 -0.1
C6 0.485 -0.265 -1.384 0.506 -0.276 -1.339 110.4 73.4 408.3 9.9
F7 1.297 0.878 -1.390 1.276 0.866 -1.461 -54.4 -24.1 -50.0 2.5
H8 -0.228 0.939 2.669 -0.198 0.946 2.743 88.0 27.1 213.0 9.3
H9 -1.045 0.836 -0.494 -1.126 0.865 -0.512 -202.0 266.5 -43.7 12.4
H10 1.141 -1.060 -1.049 1.149 -1.103 -1.047 -8.2 -36.1 -25.7 0.7
H11 0.030 -0.450 -2.286 0.028 -0.477 -2.295 -89.3 -12.1 -208.4 1.2

Sum of the work: 46.8 kJ/mol. Energy above the relaxed shape: 45.8 kJ/mol

O=C1N[C@H]([SiH3])[C@@H]1[N+](=O)[O-]

atom x y z x0 y0 z0 Fx Fy Fz work
O1 -2.590 1.230 0.466 -2.590 1.230 0.466 11.9 -4.9 -8.0 0.0
C2 -1.533 0.917 0.004 -1.533 0.917 0.004 -26.0 8.2 8.1 0.0
N3 -1.129 0.280 -1.127 -1.129 0.280 -1.127 8.2 0.0 4.9 0.0
C4 0.311 0.217 -0.776 0.311 0.217 -0.776 1.7 -11.8 0.2 0.0
Si5 1.032 -1.535 -0.625 1.032 -1.535 -0.625 7.9 -0.5 -16.9 0.0
C6 -0.048 1.068 0.460 -0.048 1.068 0.460 6.6 39.5 80.3 0.0
N7 0.190 0.489 1.802 0.190 0.489 1.802 34.4 181.5 362.7 0.0
O8 0.271 -0.731 1.885 0.271 -0.731 1.885 -10.7 190.4 56.3 0.0
O9 0.257 1.500 3.013 0.241 1.267 2.734 -26.7 -405.8 -496.3 116.7
H10 -1.671 -0.185 -1.837 -1.671 -0.185 -1.837 -0.7 -0.2 -2.7 0.0
H11 0.918 0.798 -1.473 0.918 0.798 -1.473 1.2 0.4 2.5 0.0
H12 2.278 -1.512 0.157 2.278 -1.512 0.157 -1.9 0.0 2.4 0.0
H13 1.366 -1.891 -2.023 1.366 -1.891 -2.023 -0.4 -0.6 1.6 0.0
H14 0.043 -2.498 -0.129 0.043 -2.498 -0.129 -2.4 0.9 3.6 0.0
H15 0.320 2.086 0.481 0.320 2.086 0.481 -3.4 2.9 1.1 0.0

Sum of the work: 116.7 kJ/mol. Energy above the relaxed shape: 183.4 kJ/mol

C[S@](=O)/C=C/[C@H](C=O)CF

atom x y z x0 y0 z0 Fx Fy Fz work
C1 -0.052 -1.413 3.012 -0.050 -1.390 3.020 249.0 74.5 44.3 1.3
S2 0.095 -2.220 1.456 0.084 -2.228 1.434 52.6 -13.9 -145.0 1.4
O3 1.545 -2.258 1.059 1.523 -2.281 1.096 -102.1 11.9 53.1 2.0
C4 -0.651 -0.866 0.484 -0.627 -0.905 0.482 105.9 -107.0 41.8 3.3
C5 0.124 -0.289 -0.426 0.125 -0.280 -0.417 -61.3 86.1 -38.8 0.2
C6 -0.398 0.854 -1.322 -0.364 0.825 -1.307 129.7 -176.1 34.9 5.0
C7 -0.288 0.359 -2.778 -0.298 0.370 -2.752 34.4 224.6 113.1 2.5
O8 0.316 0.987 -3.609 0.323 0.948 -3.608 20.4 -20.8 -34.3 0.5
C9 0.416 2.091 -1.069 0.434 2.100 -1.116 25.0 136.5 -200.7 5.6
F10 0.205 2.575 0.196 0.219 2.572 0.170 0.9 -11.7 18.7 -0.2
H11 -1.041 -1.182 3.232 -1.096 -1.173 3.230 -181.0 31.1 23.7 5.1
H12 0.543 -0.471 2.930 0.539 -0.477 2.970 -37.8 -69.1 24.0 0.8
H13 0.359 -2.058 3.801 0.350 -2.067 3.770 -5.7 15.4 -36.0 0.5
H14 -1.690 -0.694 0.664 -1.675 -0.691 0.658 -44.3 25.2 -1.3 -0.3
H15 1.174 -0.573 -0.517 1.164 -0.584 -0.510 -23.1 -5.4 6.8 0.2
H16 -1.430 1.016 -1.074 -1.417 1.026 -1.084 -59.4 17.2 0.2 -0.3
H17 -0.827 -0.521 -3.000 -0.861 -0.551 -2.978 -63.3 -137.8 -36.6 2.7
H18 1.501 1.953 -1.261 1.500 1.917 -1.236 -60.4 -20.0 42.9 0.9
H19 0.106 2.875 -1.822 0.121 2.868 -1.819 20.4 -60.7 89.0 0.5

Sum of the work: 31.6 kJ/mol. Energy above the relaxed shape: 31.6 kJ/mol

Fc1ccnc(-c2cccs2)n1

atom x y z x0 y0 z0 Fx Fy Fz work
F1 -3.311 -1.703 0.545 -3.291 -1.709 0.440 145.5 -39.8 68.9 -2.0
C2 -2.027 -1.279 0.892 -2.188 -1.115 0.879 -699.0 -64.0 420.0 48.3
C3 -1.811 -0.878 2.256 -2.007 -0.970 2.247 -2685.1 -1524.0 -469.1 335.4
C4 -0.833 -0.442 2.478 -0.828 -0.343 2.607 2327.9 1299.0 781.5 120.5
N5 0.163 0.143 1.670 0.065 0.092 1.713 -246.4 -264.6 -187.7 14.8
C6 -0.235 -0.153 0.385 -0.236 -0.111 0.429 -221.2 -33.0 543.0 11.4
C7 0.567 0.323 -0.524 0.720 0.356 -0.564 785.6 366.4 -321.0 72.6
C8 0.837 0.291 -1.828 0.620 0.265 -1.931 -1739.6 -820.3 196.9 189.3
C9 1.606 0.720 -2.630 1.740 0.825 -2.589 1244.2 784.1 -800.4 108.1
C10 2.616 1.293 -1.812 2.661 1.325 -1.708 262.4 193.3 320.5 25.7
S11 2.154 1.173 -0.064 2.180 1.123 -0.083 -37.9 -45.8 -152.0 2.1
N12 -1.441 -0.729 0.027 -1.350 -0.710 -0.034 505.8 197.8 -605.4 43.4
H13 -2.826 -1.322 3.037 -2.733 -1.322 2.960 346.0 158.2 -205.6 24.0
H14 -0.769 -0.164 3.487 -0.585 -0.179 3.648 119.0 53.4 150.9 22.7
H15 -0.232 -0.141 -2.533 -0.229 -0.188 -2.417 240.1 62.8 214.0 11.3
H16 1.699 1.093 -3.705 1.861 0.857 -3.661 -87.1 -161.1 135.1 14.9
H17 3.653 1.924 -1.808 3.599 1.802 -1.936 -260.2 -162.3 -89.7 22.7

Sum of the work: 1064.9 kJ/mol. Energy above the relaxed shape: 1014.3 kJ/mol